**Car of single atoms of Si, Si26, calculated**

Start (Å):
Si -7.22 0.02 0.10
Si -5.13 -0.02 -0.00
Si -2.85 0.04 0.15
Si -0.84 0.05 -0.09
Si 1.18 -0.03 -0.08
Si 3.32 -0.00 0.11
Si 5.44 -0.05 -0.05
Si 7.09 0.49 0.01
Si 7.14 2.45 0.04
Si 5.37 2.83 0.08
Si 3.38 3.16 -0.09
Si 2.55 4.95 0.03
Si 0.80 5.83 -0.03
Si -1.31 5.66 -0.05
Si -3.04 5.24 -0.10
Si -4.10 3.44 -0.04
Si -5.81 2.89 0.07
Si -7.04 2.14 0.06
Si -2.24 -2.13 -0.01
Si -6.38 -2.22 0.01
Si -5.27 -3.83 0.04
Si -3.25 -3.86 0.07
Si 6.30 -2.11 -0.02
Si 2.09 -2.14 -0.03
Si 3.32 -3.78 0.03
Si 5.28 -3.91 -0.09

Relaxed: Si26
Energy released: 1151 kcal/mol, ±2%

Relaxed positions (Å):
Si (-2.69, -1.50, 3.33); Si (-4.47, -0.19, 1.84); Si (-2.71, 0.30, -2.20); Si (-0.47, 1.07, -2.27); Si (1.25, -0.20, -3.33); Si (2.41, 1.54, -2.29); Si (3.93, 1.32, -0.48); Si (2.30, 2.54, 1.09); Si (2.79, 4.79, 1.42); Si (3.81, 3.69, -0.40); Si (2.77, 3.88, -2.60); Si (1.62, 5.08, -0.81); Si (0.59, 3.09, -1.61); Si (0.33, 1.55, 0.19); Si (-1.60, 1.92, 1.43); Si (-2.83, 0.43, 0.15); Si (-0.99, -0.33, 2.09); Si (-2.89, 0.89, 3.42); Si (-1.87, -1.64, -1.25); Si (-3.06, -1.97, 1.07); Si (-3.22, -3.55, -0.57); Si (-0.83, -3.74, -0.95); Si (2.25, 0.17, 0.96); Si (1.15, -0.59, -1.02); Si (0.13, -2.10, 0.39); Si (1.09, -1.32, 2.48)


**Spring of single atoms of C, Cl and Mg, C6Cl8Mg10**

Start (Å):
C 2.47 1.84 0.47
C 0.87 2.92 0.91
Mg -1.15 3.02 1.20
Mg -2.71 1.75 1.67
Cl -3.04 -0.29 2.16
Mg -2.29 -2.05 2.60
Cl -0.61 -3.17 2.98
Mg 1.37 -2.72 3.33
Mg 2.77 -1.36 3.80
Cl 3.17 0.50 4.17
Cl 2.05 2.29 4.56
Mg 0.42 3.02 5.06
Mg -1.72 2.70 5.47
C -2.96 1.08 6.04
Cl -2.97 -0.82 6.43
Mg -1.89 -2.48 6.74
Mg -0.09 -3.10 7.17
C 1.79 -2.68 7.65
Cl 3.03 -0.98 8.06
Mg 2.95 1.08 8.55
Cl 1.63 2.70 9.01
Cl -0.35 3.09 9.35
C -2.10 2.34 9.77
C -3.18 0.59 10.19

Relaxed: C6Cl8Mg10
Energy released: 53.2 eV, ±2%


**Star of single atoms of O and Si, Si10O11**

Start (Å):
Si (-0.00, 5.60, -0.02); O (-0.44, 4.05, -0.01); O (-1.11, 2.52, -0.03); O (-1.51, 0.96, 0.02); Si (-2.05, -0.54, -0.12); O (-2.50, -2.00, 0.06); O (-2.97, -3.60, 0.01); Si (-1.50, -3.13, 0.04); Si (-0.21, -2.37, -0.04); Si (1.16, -1.21, -0.08); O (2.51, -0.38, -0.05); Si (3.90, 0.64, 0.07); Si (5.03, 1.59, -0.03); Si (2.42, 1.76, -0.00); O (0.90, 1.85, -0.01); O (-2.50, 1.70, 0.01); O (-4.05, 1.76, -0.02); Si (-3.75, 0.52, -0.02); O (1.54, -3.16, -0.07); O (2.83, -4.27, -0.01); Si (2.53, -2.08, -0.07)

Relaxed: Si10O11
Energy released: 7946 kJ/mol, ±2%

Relaxed positions (Å):
Si 0.07 5.91 -0.58
O 1.33 5.06 -1.32
O 0.13 4.77 0.67
O -0.41 -1.11 0.82
Si -2.02 -1.73 0.07
O -2.83 -2.42 1.33
O -2.57 -4.83 2.84
Si -2.29 -3.98 1.64
Si -1.32 -3.90 -0.52
Si 0.57 -0.81 -0.69
O 1.88 0.02 -0.18
Si 2.11 1.60 0.11
Si 3.38 3.25 1.07
Si 1.36 3.96 -0.08
O 0.88 2.42 -0.59
O -0.79 0.37 0.92
O -2.22 1.57 -1.39
Si -1.50 0.41 -0.74
O 0.29 -4.10 -0.82
O 2.78 -3.24 -1.77
Si 1.42 -2.98 -1.16

Heated to 2200 K, 1.5 ps at each temperature: Si8O9 and 2 SiO